Computed heats of reaction (isolated molecules, 298.15 K, ±0.017 to 0.04 eV)

| reaction | heat of reaction (eV) | Gibbs energy of reaction (eV) |
| --- | --- | --- |
| C=CC(S)CC(C=C)CO + water, O = C=CC(S)CC(CO)C(C)O | -0.479 | 0.065 |
| O=CC1CC(C2CC2)C(=O)O1 + water, O = O=C1OC(C(O)O)CC1C1CC1 | -0.497 | 0.034 |
| CC(C=O)C(N)=O + methanol, CO = COC(O)C(C)C(N)=O | -0.652 | -0.075 |
| O=C(CC1CO1)CC(O)c1ccc([N+](=O)[O-])cc1 = O=C(C=Cc1ccc([N+](=O)[O-])cc1)CC1CO1 + water, O | 0.395 | -0.115 |
| C[Si](C)(C)CC(=O)NO + chlorine, ClCl = C[Si](C)(C)C(Cl)C(=O)NO + hydrogen chloride, Cl | -1.164 | -1.132 |
| COOc1ncccc1C(=O)OC + water, O = methanol, CO + COOc1ncccc1C(=O)O | 0.197 | 0.155 |
| ClCBBr + water, O = OCBBr + hydrogen chloride, Cl | 0.318 | 0.354 |
| CC(=O)NC1CC1N + methane, C = ethane, CC + NC1CC1NC=O | 0.385 | 0.387 |